## Electron affinities of radicals (calculated, gas phase, 298.15 K, ±2 kJ/mol)

| radical | anion | electron affinity (kJ/mol) |
| --- | --- | --- |
| COC(=O)[N]C(=O)Nc1cccs1 | COC(=O)[N-]C(=O)Nc1cccs1 | 346.4 |
| COC(=O)NC(=O)[N]c1cccs1 | COC(=O)NC(=O)[N-]c1cccs1 | 265.1 |
| [CH2]C(=O)OC1CCN(F)CC1 | [CH2-]C(=O)OC1CCN(F)CC1 | 197.8 |